## Bond lengths and angles of OCC[C@H]1CCO[C@H](SCN2CNC[C@@H](C/C=N\O)C2)O1, calculated (gas phase, atoms numbered as in the SMILES, hydrogens last)

bond: length (Å)
O1-C2: 1.426
C2-C3: 1.512
C3-C4: 1.514
C4-C5: 1.519
C5-C6: 1.517
C6-O7: 1.428
O7-C8: 1.390
C8-S9: 1.850
S9-C10: 1.805
C10-N11: 1.448
N11-C12: 1.462
C12-N13: 1.442
N13-C14: 1.459
C14-C15: 1.526
C15-C16: 1.531
C16-C17: 1.496
C17=N18: 1.277
N18-O19: 1.407
C15-C20: 1.523
C8-O21: 1.391
O21-C4: 1.433
C20-N11: 1.455
O1-H22: 0.958
C2-H23: 1.092
C2-H24: 1.093
C3-H25: 1.092
C3-H26: 1.092
C4-H27: 1.094
C5-H28: 1.092
C5-H29: 1.091
C6-H30: 1.086
C6-H31: 1.093
C8-H32: 1.084
C10-H33: 1.089
C10-H34: 1.100
C12-H35: 1.090
C12-H36: 1.103
N13-H37: 1.013
C14-H38: 1.090
C14-H39: 1.095
C15-H40: 1.093
C16-H41: 1.092
C16-H42: 1.090
C17-H43: 1.082
O19-H44: 0.959
C20-H45: 1.090
C20-H46: 1.108

angle: value (degrees)
O1-C2-C3: 108.1
C2-C3-C4: 113.4
C3-C4-C5: 112.9
C3-C4-O21: 106.7
C5-C4-O21: 108.9
C4-C5-C6: 109.3
C5-C6-O7: 110.2
C6-O7-C8: 113.3
O7-C8-S9: 108.5
O7-C8-O21: 113.6
S9-C8-O21: 113.0
C8-S9-C10: 97.8
S9-C10-N11: 113.0
C10-N11-C12: 110.5